**Heats of reaction, calculated (gas phase, 298.15 K, ±0.7 kcal/mol)**

{"reaction": "COS(=O)(=O)OCc1ccccc1 + ClCl (chlorine) → COS(=O)(=O)OCc1ccc(Cl)cc1 + Cl (hydrogen chloride)", "type": "chlorination of the aromatic ring", "heat_of_reaction_kcal_per_mol": -29.0, "gibbs_energy_of_reaction_kcal_per_mol": -28.3}
{"reaction": "COS(=O)(=O)OCc1ccccc1 + C (methane) → COS(=O)(=O)OC (dimethyl sulfate) + Cc1ccccc1 (toluene)", "type": "exchange of groups with methane", "heat_of_reaction_kcal_per_mol": 5.1, "gibbs_energy_of_reaction_kcal_per_mol": 1.9}
{"reaction": "COS(=O)(=O)OCc1ccccc1 + ClCl (chlorine) → COS(=O)(=O)OCc1cccc(Cl)c1 + Cl (hydrogen chloride)", "type": "chlorination of the aromatic ring", "heat_of_reaction_kcal_per_mol": -29.0, "gibbs_energy_of_reaction_kcal_per_mol": -28.1}
{"reaction": "COS(=O)(=O)OCc1ccccc1 + ClCl (chlorine) → O=S(=O)(OCCl)OCc1ccccc1 + Cl (hydrogen chloride)", "type": "chlorination of a saturated carbon", "heat_of_reaction_kcal_per_mol": -23.8, "gibbs_energy_of_reaction_kcal_per_mol": -23.1}
{"reaction": "COS(=O)(=O)OCc1ccccc1 + O (water) → CO (methanol) + O=S(=O)(O)OCc1ccccc1", "type": "hydrolysis of the sulfonate or sulfate", "heat_of_reaction_kcal_per_mol": 5.5, "gibbs_energy_of_reaction_kcal_per_mol": 4.3}
{"reaction": "COS(=O)(=O)OCc1ccccc1 + O[N+](=O)[O-] (nitric acid) → COS(=O)(=O)OCc1cccc([N+](=O)[O-])c1 + O (water)", "type": "nitration of the aromatic ring with nitric acid", "heat_of_reaction_kcal_per_mol": -29.5, "gibbs_energy_of_reaction_kcal_per_mol": -27.7}
{"reaction": "COS(=O)(=O)OCc1ccccc1 + O[N+](=O)[O-] (nitric acid) → COS(=O)(=O)OCc1ccccc1[N+](=O)[O-] + O (water)", "type": "nitration of the aromatic ring with nitric acid", "heat_of_reaction_kcal_per_mol": -27.2, "gibbs_energy_of_reaction_kcal_per_mol": -25.2}
{"reaction": "COS(=O)(=O)OCc1ccccc1 + ClCl (chlorine) → COS(=O)(=O)OC(Cl)c1ccccc1 + Cl (hydrogen chloride)", "type": "chlorination of a saturated carbon", "heat_of_reaction_kcal_per_mol": -27.7, "gibbs_energy_of_reaction_kcal_per_mol": -27.0}
{"reaction": "COS(=O)(=O)OCc1ccco1 + C (methane) → COS(=O)(=O)OC (dimethyl sulfate) + Cc1ccco1 (2-methylfuran)", "type": "exchange of groups with methane", "heat_of_reaction_kcal_per_mol": 2.8, "gibbs_energy_of_reaction_kcal_per_mol": 0.5}
{"reaction": "COS(=O)(=O)OCc1ccco1 + ClCl (chlorine) → COS(=O)(=O)OCc1ccc(Cl)o1 + Cl (hydrogen chloride)", "type": "chlorination of the aromatic ring", "heat_of_reaction_kcal_per_mol": -26.3, "gibbs_energy_of_reaction_kcal_per_mol": -25.5}
{"reaction": "COS(=O)(=O)OCc1ccco1 + O[N+](=O)[O-] (nitric acid) → COS(=O)(=O)OCc1occc1[N+](=O)[O-] + O (water)", "type": "nitration of the aromatic ring with nitric acid", "heat_of_reaction_kcal_per_mol": -26.8, "gibbs_energy_of_reaction_kcal_per_mol": -24.8}
{"reaction": "COS(=O)(=O)OCc1ccco1 + ClCl (chlorine) → O=S(=O)(OCCl)OCc1ccco1 + Cl (hydrogen chloride)", "type": "chlorination of a saturated carbon", "heat_of_reaction_kcal_per_mol": -27.2, "gibbs_energy_of_reaction_kcal_per_mol": -26.2}
{"reaction": "COS(=O)(=O)OCc1ccco1 + ClCl (chlorine) → COS(=O)(=O)OCc1cc(Cl)co1 + Cl (hydrogen chloride)", "type": "chlorination of the aromatic ring", "heat_of_reaction_kcal_per_mol": -24.8, "gibbs_energy_of_reaction_kcal_per_mol": -24.1}
{"reaction": "COS(=O)(=O)OCc1ccco1 + ClCl (chlorine) → COS(=O)(=O)OC(Cl)c1ccco1 + Cl (hydrogen chloride)", "type": "chlorination of a saturated carbon", "heat_of_reaction_kcal_per_mol": -26.4, "gibbs_energy_of_reaction_kcal_per_mol": -25.6}
{"reaction": "COS(=O)(=O)OCc1ccco1 + O[N+](=O)[O-] (nitric acid) → COS(=O)(=O)OCc1cc([N+](=O)[O-])co1 + O (water)", "type": "nitration of the aromatic ring with nitric acid", "heat_of_reaction_kcal_per_mol": -26.4, "gibbs_energy_of_reaction_kcal_per_mol": -24.4}
{"reaction": "COS(=O)(=O)OCc1ccco1 + O (water) → COS(=O)(=O)O + OCc1ccco1 (furfuryl alcohol)", "type": "hydrolysis of the sulfonate or sulfate", "heat_of_reaction_kcal_per_mol": 4.7, "gibbs_energy_of_reaction_kcal_per_mol": 2.7}
{"reaction": "COS(=O)(=O)OCc1cccs1 + C (methane) → COS(=O)(=O)OC (dimethyl sulfate) + Cc1cccs1 (2-methylthiophene)", "type": "exchange of groups with methane", "heat_of_reaction_kcal_per_mol": 4.6, "gibbs_energy_of_reaction_kcal_per_mol": 1.6}
{"reaction": "COS(=O)(=O)OCc1cccs1 + ClCl (chlorine) → O=S(=O)(OCCl)OCc1cccs1 + Cl (hydrogen chloride)", "type": "chlorination of a saturated carbon", "heat_of_reaction_kcal_per_mol": -26.9, "gibbs_energy_of_reaction_kcal_per_mol": -26.0}
{"reaction": "COS(=O)(=O)OCc1cccs1 + O (water) → CO (methanol) + O=S(=O)(O)OCc1cccs1", "type": "hydrolysis of the sulfonate or sulfate", "heat_of_reaction_kcal_per_mol": 5.2, "gibbs_energy_of_reaction_kcal_per_mol": 4.2}
{"reaction": "COS(=O)(=O)OCc1cccs1 + ClCl (chlorine) → COS(=O)(=O)OCc1cc(Cl)cs1 + Cl (hydrogen chloride)", "type": "chlorination of the aromatic ring", "heat_of_reaction_kcal_per_mol": -25.9, "gibbs_energy_of_reaction_kcal_per_mol": -25.6}
{"reaction": "COS(=O)(=O)OCc1cccs1 + O (water) → COS(=O)(=O)O + OCc1cccs1 (2-hydroxymethylthiophene)", "type": "hydrolysis of the sulfonate or sulfate", "heat_of_reaction_kcal_per_mol": 5.4, "gibbs_energy_of_reaction_kcal_per_mol": 3.0}
{"reaction": "COS(=O)(=O)OCc1cccs1 + ClCl (chlorine) → COS(=O)(=O)OC(Cl)c1cccs1 + Cl (hydrogen chloride)", "type": "chlorination of a saturated carbon", "heat_of_reaction_kcal_per_mol": -26.7, "gibbs_energy_of_reaction_kcal_per_mol": -26.0}
{"reaction": "COS(=O)(=O)OCc1cccs1 + O[N+](=O)[O-] (nitric acid) → COS(=O)(=O)OCc1ccc([N+](=O)[O-])s1 + O (water)", "type": "nitration of the aromatic ring with nitric acid", "heat_of_reaction_kcal_per_mol": -24.1, "gibbs_energy_of_reaction_kcal_per_mol": -22.8}
{"reaction": "COS(=O)(=O)OCc1cccs1 + O[N+](=O)[O-] (nitric acid) → COS(=O)(=O)OCc1cc([N+](=O)[O-])cs1 + O (water)", "type": "nitration of the aromatic ring with nitric acid", "heat_of_reaction_kcal_per_mol": -26.5, "gibbs_energy_of_reaction_kcal_per_mol": -25.1}
{"reaction": "COS(=O)(=O)OCc1ccncc1 + ClCl (chlorine) → COS(=O)(=O)OCc1ccnc(Cl)c1 + Cl (hydrogen chloride)", "type": "chlorination of the aromatic ring", "heat_of_reaction_kcal_per_mol": -29.7, "gibbs_energy_of_reaction_kcal_per_mol": -29.3}
{"reaction": "COS(=O)(=O)OCc1ccncc1 + ClCl (chlorine) → COS(=O)(=O)OC(Cl)c1ccncc1 + Cl (hydrogen chloride)", "type": "chlorination of a saturated carbon", "heat_of_reaction_kcal_per_mol": -27.5, "gibbs_energy_of_reaction_kcal_per_mol": -26.9}
{"reaction": "COS(=O)(=O)OCc1ccncc1 + O[N+](=O)[O-] (nitric acid) → COS(=O)(=O)OCc1ccncc1[N+](=O)[O-] + O (water)", "type": "nitration of the aromatic ring with nitric acid", "heat_of_reaction_kcal_per_mol": -25.7, "gibbs_energy_of_reaction_kcal_per_mol": -23.8}
{"reaction": "COS(=O)(=O)OCc1ccncc1 + ClCl (chlorine) → COS(=O)(=O)OCc1ccncc1Cl + Cl (hydrogen chloride)", "type": "chlorination of the aromatic ring", "heat_of_reaction_kcal_per_mol": -28.3, "gibbs_energy_of_reaction_kcal_per_mol": -27.8}
{"reaction": "COS(=O)(=O)OCc1ccncc1 + O (water) → CO (methanol) + O=S(=O)(O)OCc1ccncc1", "type": "hydrolysis of the sulfonate or sulfate", "heat_of_reaction_kcal_per_mol": 6.2, "gibbs_energy_of_reaction_kcal_per_mol": 4.9}
{"reaction": "COS(=O)(=O)OCc1ccncc1 + O[N+](=O)[O-] (nitric acid) → COS(=O)(=O)OCc1ccnc([N+](=O)[O-])c1 + O (water)", "type": "nitration of the aromatic ring with nitric acid", "heat_of_reaction_kcal_per_mol": -26.1, "gibbs_energy_of_reaction_kcal_per_mol": -24.6}
{"reaction": "COS(=O)(=O)OCc1ccncc1 + O (water) → COS(=O)(=O)O + OCc1ccncc1", "type": "hydrolysis of the sulfonate or sulfate", "heat_of_reaction_kcal_per_mol": 4.6, "gibbs_energy_of_reaction_kcal_per_mol": 2.3}
{"reaction": "COS(=O)(=O)OCc1ccncc1 + C (methane) → COS(=O)(=O)OC (dimethyl sulfate) + Cc1ccncc1", "type": "exchange of groups with methane", "heat_of_reaction_kcal_per_mol": 3.1, "gibbs_energy_of_reaction_kcal_per_mol": 0.0}
{"reaction": "COc1ccc(COS(=O)(=O)OC)cc1 + ClCl (chlorine) → COc1ccc(COS(=O)(=O)OC)cc1Cl + Cl (hydrogen chloride)", "type": "chlorination of the aromatic ring", "heat_of_reaction_kcal_per_mol": -26.2, "gibbs_energy_of_reaction_kcal_per_mol": -25.8}
{"reaction": "COc1ccc(COS(=O)(=O)OC)cc1 + O (water) → COS(=O)(=O)O + COc1ccc(CO)cc1", "type": "hydrolysis of the sulfonate or sulfate", "heat_of_reaction_kcal_per_mol": 6.6, "gibbs_energy_of_reaction_kcal_per_mol": 3.9}
{"reaction": "COc1ccc(COS(=O)(=O)OC)cc1 + ClCl (chlorine) → COc1ccc(COS(=O)(=O)OC)c(Cl)c1 + Cl (hydrogen chloride)", "type": "chlorination of the aromatic ring", "heat_of_reaction_kcal_per_mol": -27.1, "gibbs_energy_of_reaction_kcal_per_mol": -26.7}
{"reaction": "COc1ccc(COS(=O)(=O)OC)cc1 + ClCl (chlorine) → COS(=O)(=O)OCc1ccc(OCCl)cc1 + Cl (hydrogen chloride)", "type": "chlorination of a saturated carbon", "heat_of_reaction_kcal_per_mol": -27.5, "gibbs_energy_of_reaction_kcal_per_mol": -27.3}
{"reaction": "COc1ccc(COS(=O)(=O)OC)cc1 + O[N+](=O)[O-] (nitric acid) → COc1ccc(COS(=O)(=O)OC)c([N+](=O)[O-])c1 + O (water)", "type": "nitration of the aromatic ring with nitric acid", "heat_of_reaction_kcal_per_mol": -26.5, "gibbs_energy_of_reaction_kcal_per_mol": -25.0}
{"reaction": "COc1ccc(COS(=O)(=O)OC)cc1 + C (methane) → COS(=O)(=O)OC (dimethyl sulfate) + COc1ccc(C)cc1", "type": "exchange of groups with methane", "heat_of_reaction_kcal_per_mol": 6.1, "gibbs_energy_of_reaction_kcal_per_mol": 2.6}
{"reaction": "COc1ccc(COS(=O)(=O)OC)cc1 + O[N+](=O)[O-] (nitric acid) → COc1ccc(COS(=O)(=O)OC)cc1[N+](=O)[O-] + O (water)", "type": "nitration of the aromatic ring with nitric acid", "heat_of_reaction_kcal_per_mol": -22.8, "gibbs_energy_of_reaction_kcal_per_mol": -21.6}
{"reaction": "COc1ccc(COS(=O)(=O)OC)cc1 + O (water) → CO (methanol) + COc1ccc(COS(=O)(=O)O)cc1", "type": "hydrolysis of the sulfonate or sulfate", "heat_of_reaction_kcal_per_mol": 5.4, "gibbs_energy_of_reaction_kcal_per_mol": 4.1}
{"reaction": "C#CCOS(C)(=O)=O + ClCl (chlorine) → C#CC(Cl)OS(C)(=O)=O + Cl (hydrogen chloride)", "type": "chlorination of a saturated carbon", "heat_of_reaction_kcal_per_mol": -27.0, "gibbs_energy_of_reaction_kcal_per_mol": -25.6}
{"reaction": "C#CCOS(C)(=O)=O + C (methane) → C#CC (propyne) + COS(C)(=O)=O (methyl methanesulfonate)", "type": "exchange of groups with methane", "heat_of_reaction_kcal_per_mol": -0.6, "gibbs_energy_of_reaction_kcal_per_mol": -1.8}
{"reaction": "C#CCOS(C)(=O)=O + C (methane) → C#C (acetylene) + CCOS(C)(=O)=O", "type": "exchange of groups with methane", "heat_of_reaction_kcal_per_mol": 1.2, "gibbs_energy_of_reaction_kcal_per_mol": 1.2}
{"reaction": "C#CCOS(C)(=O)=O + [H][H] (hydrogen) → C=CCOS(C)(=O)=O", "type": "hydrogenation of the C#C bond to C=C", "heat_of_reaction_kcal_per_mol": -43.8, "gibbs_energy_of_reaction_kcal_per_mol": -34.9}
{"reaction": "C#CCOS(C)(=O)=O + O (water) → C#CCO (hydroxymethylacetylene) + CS(=O)(=O)O", "type": "hydrolysis of the sulfonate or sulfate", "heat_of_reaction_kcal_per_mol": 2.3, "gibbs_energy_of_reaction_kcal_per_mol": 1.2}
{"reaction": "C#CCOS(C)(=O)=O + ClCl (chlorine) → C#CCOS(=O)(=O)CCl + Cl (hydrogen chloride)", "type": "chlorination of a saturated carbon", "heat_of_reaction_kcal_per_mol": -21.8, "gibbs_energy_of_reaction_kcal_per_mol": -20.8}
{"reaction": "C#CCOS(C)(=O)=O + N (ammonia) → C#CCN (aminomethylacetylene) + CS(=O)(=O)O", "type": "exchange of methylsulfonyloxy for amino", "heat_of_reaction_kcal_per_mol": -2.4, "gibbs_energy_of_reaction_kcal_per_mol": -3.3}
{"reaction": "C=C(C)COS(C)(=O)=O + ClCl (chlorine) → C=C(C)COS(=O)(=O)CCl + Cl (hydrogen chloride)", "type": "chlorination of a saturated carbon", "heat_of_reaction_kcal_per_mol": -21.4, "gibbs_energy_of_reaction_kcal_per_mol": -20.8}
{"reaction": "C=C(C)COS(C)(=O)=O + BrBr (bromine) → CC(Br)(CBr)COS(C)(=O)=O", "type": "addition of bromine to the C=C bond", "heat_of_reaction_kcal_per_mol": -29.1, "gibbs_energy_of_reaction_kcal_per_mol": -16.7}
{"reaction": "C=C(C)COS(C)(=O)=O + Br (hydrogen bromide) → CC(CBr)COS(C)(=O)=O", "type": "addition of hydrogen bromide to the C=C bond", "heat_of_reaction_kcal_per_mol": -17.3, "gibbs_energy_of_reaction_kcal_per_mol": -5.8}
{"reaction": "C=C(C)COS(C)(=O)=O + C=CC=C (1,3-butadiene) → CC1(COS(C)(=O)=O)CC=CCC1", "type": "Diels-Alder reaction with 1,3-butadiene", "heat_of_reaction_kcal_per_mol": -39.9, "gibbs_energy_of_reaction_kcal_per_mol": -24.5}
{"reaction": "C=C(C)COS(C)(=O)=O + C (methane) → C=C(C)C (isobutene) + COS(C)(=O)=O (methyl methanesulfonate)", "type": "exchange of groups with methane", "heat_of_reaction_kcal_per_mol": 4.1, "gibbs_energy_of_reaction_kcal_per_mol": 1.8}
{"reaction": "C=C(C)COS(C)(=O)=O + O (water) → C=C(C)CO + CS(=O)(=O)O", "type": "hydrolysis of the sulfonate or sulfate", "heat_of_reaction_kcal_per_mol": 4.2, "gibbs_energy_of_reaction_kcal_per_mol": 2.4}
{"reaction": "C=C(C)COS(C)(=O)=O + O (water) → CC(C)(O)COS(C)(=O)=O", "type": "addition of water to the C=C bond", "heat_of_reaction_kcal_per_mol": -15.6, "gibbs_energy_of_reaction_kcal_per_mol": -3.4}
{"reaction": "C=C(C)COS(C)(=O)=O + Cl (hydrogen chloride) → CC(C)(Cl)COS(C)(=O)=O", "type": "addition of hydrogen chloride to the C=C bond", "heat_of_reaction_kcal_per_mol": -17.5, "gibbs_energy_of_reaction_kcal_per_mol": -6.4}
{"reaction": "C=CCOS(C)(=O)=O + Br (hydrogen bromide) → CS(=O)(=O)OCCCBr", "type": "addition of hydrogen bromide to the C=C bond", "heat_of_reaction_kcal_per_mol": -19.3, "gibbs_energy_of_reaction_kcal_per_mol": -7.6}
{"reaction": "C=CCOS(C)(=O)=O + Cl (hydrogen chloride) → CS(=O)(=O)OCCCCl", "type": "addition of hydrogen chloride to the C=C bond", "heat_of_reaction_kcal_per_mol": -17.2, "gibbs_energy_of_reaction_kcal_per_mol": -5.6}
{"reaction": "C=CCOS(C)(=O)=O + O (water) → C=CCO (allyl alcohol) + CS(=O)(=O)O", "type": "hydrolysis of the sulfonate or sulfate", "heat_of_reaction_kcal_per_mol": 3.8, "gibbs_energy_of_reaction_kcal_per_mol": 2.7}
{"reaction": "C=CCOS(C)(=O)=O + Cl (hydrogen chloride) → CC(Cl)COS(C)(=O)=O", "type": "addition of hydrogen chloride to the C=C bond", "heat_of_reaction_kcal_per_mol": -18.3, "gibbs_energy_of_reaction_kcal_per_mol": -6.9}
{"reaction": "C=CCOS(C)(=O)=O + BrBr (bromine) → CS(=O)(=O)OCC(Br)CBr", "type": "addition of bromine to the C=C bond", "heat_of_reaction_kcal_per_mol": -29.5, "gibbs_energy_of_reaction_kcal_per_mol": -17.0}
{"reaction": "C=CCOS(C)(=O)=O + C (methane) → C=C (ethylene) + CCOS(C)(=O)=O", "type": "exchange of groups with methane", "heat_of_reaction_kcal_per_mol": 3.1, "gibbs_energy_of_reaction_kcal_per_mol": 2.1}
{"reaction": "C=CCOS(C)(=O)=O + O (water) → CC(O)COS(C)(=O)=O", "type": "addition of water to the C=C bond", "heat_of_reaction_kcal_per_mol": -15.5, "gibbs_energy_of_reaction_kcal_per_mol": -3.2}
{"reaction": "C=CCOS(C)(=O)=O + C (methane) → C=CC (propene) + COS(C)(=O)=O (methyl methanesulfonate)", "type": "exchange of groups with methane", "heat_of_reaction_kcal_per_mol": 3.7, "gibbs_energy_of_reaction_kcal_per_mol": 1.7}
{"reaction": "CC#CCOS(C)(=O)=O + [H][H] (hydrogen) → CC=CCOS(C)(=O)=O", "type": "hydrogenation of the C#C bond to C=C", "heat_of_reaction_kcal_per_mol": -41.8, "gibbs_energy_of_reaction_kcal_per_mol": -32.0}
{"reaction": "CC#CCOS(C)(=O)=O + ClCl (chlorine) → CC#CCOS(=O)(=O)CCl + Cl (hydrogen chloride)", "type": "chlorination of a saturated carbon", "heat_of_reaction_kcal_per_mol": -23.0, "gibbs_energy_of_reaction_kcal_per_mol": -21.4}
{"reaction": "CC#CCOS(C)(=O)=O + C (methane) → C#CC (propyne) + CCOS(C)(=O)=O", "type": "exchange of groups with methane", "heat_of_reaction_kcal_per_mol": 1.3, "gibbs_energy_of_reaction_kcal_per_mol": 1.0}
{"reaction": "CC#CCOS(C)(=O)=O + ClCl (chlorine) → CC#CC(Cl)OS(C)(=O)=O + Cl (hydrogen chloride)", "type": "chlorination of a saturated carbon", "heat_of_reaction_kcal_per_mol": -27.9, "gibbs_energy_of_reaction_kcal_per_mol": -26.6}
{"reaction": "CC#CCOS(C)(=O)=O + N (ammonia) → CC#CCN + CS(=O)(=O)O", "type": "exchange of methylsulfonyloxy for amino", "heat_of_reaction_kcal_per_mol": -1.3, "gibbs_energy_of_reaction_kcal_per_mol": -2.4}
{"reaction": "CC#CCOS(C)(=O)=O + O (water) → CC#CCO + CS(=O)(=O)O", "type": "hydrolysis of the sulfonate or sulfate", "heat_of_reaction_kcal_per_mol": 2.9, "gibbs_energy_of_reaction_kcal_per_mol": 1.6}
{"reaction": "CC(=O)OCOS(C)(=O)=O + O (water) → CC(=O)O (acetic acid) + CS(=O)(=O)OCO", "type": "hydrolysis of the C(=O)-O bond", "heat_of_reaction_kcal_per_mol": -1.4, "gibbs_energy_of_reaction_kcal_per_mol": -2.8}
{"reaction": "CC(=O)OCOS(C)(=O)=O + O (water) → CC(=O)OCO + CS(=O)(=O)O", "type": "hydrolysis of the sulfonate or sulfate", "heat_of_reaction_kcal_per_mol": -1.5, "gibbs_energy_of_reaction_kcal_per_mol": -3.1}
{"reaction": "CC(=O)OCOS(C)(=O)=O + ClCl (chlorine) → CC(=O)OC(Cl)OS(C)(=O)=O + Cl (hydrogen chloride)", "type": "chlorination of a saturated carbon", "heat_of_reaction_kcal_per_mol": -27.5, "gibbs_energy_of_reaction_kcal_per_mol": -26.8}
{"reaction": "CC(=O)OCOS(C)(=O)=O + N (ammonia) → CC(=O)OCN + CS(=O)(=O)O", "type": "exchange of methylsulfonyloxy for amino", "heat_of_reaction_kcal_per_mol": -2.6, "gibbs_energy_of_reaction_kcal_per_mol": -4.8}
{"reaction": "CC(=O)OCOS(C)(=O)=O + C (methane) → CC (ethane) + CS(=O)(=O)OCOC=O", "type": "exchange of groups with methane", "heat_of_reaction_kcal_per_mol": 10.6, "gibbs_energy_of_reaction_kcal_per_mol": 10.4}
{"reaction": "CC(=O)OCOS(C)(=O)=O + ClCl (chlorine) → CS(=O)(=O)OCOC(=O)CCl + Cl (hydrogen chloride)", "type": "chlorination of a saturated carbon", "heat_of_reaction_kcal_per_mol": -22.7, "gibbs_energy_of_reaction_kcal_per_mol": -21.8}
{"reaction": "CC(C)(C)COS(C)(=O)=O + O (water) → CC(C)(C)CO + CS(=O)(=O)O", "type": "hydrolysis of the sulfonate or sulfate", "heat_of_reaction_kcal_per_mol": 5.4, "gibbs_energy_of_reaction_kcal_per_mol": 3.8}
{"reaction": "CC(C)(C)COS(C)(=O)=O + ClCl (chlorine) → CC(C)(CCl)COS(C)(=O)=O + Cl (hydrogen chloride)", "type": "chlorination of a saturated carbon", "heat_of_reaction_kcal_per_mol": -28.8, "gibbs_energy_of_reaction_kcal_per_mol": -27.8}
{"reaction": "CC(C)(C)COS(C)(=O)=O + C (methane) → CC (ethane) + CC(C)COS(C)(=O)=O", "type": "exchange of groups with methane", "heat_of_reaction_kcal_per_mol": 5.4, "gibbs_energy_of_reaction_kcal_per_mol": 4.2}
{"reaction": "CC(C)(C)COS(C)(=O)=O + ClCl (chlorine) → CC(C)(C)COS(=O)(=O)CCl + Cl (hydrogen chloride)", "type": "chlorination of a saturated carbon", "heat_of_reaction_kcal_per_mol": -22.8, "gibbs_energy_of_reaction_kcal_per_mol": -21.8}
{"reaction": "CC(C)(C)COS(C)(=O)=O + N (ammonia) → CC(C)(C)CN + CS(=O)(=O)O", "type": "exchange of methylsulfonyloxy for amino", "heat_of_reaction_kcal_per_mol": 2.8, "gibbs_energy_of_reaction_kcal_per_mol": 1.4}
{"reaction": "CC(C)COS(C)(=O)=O + ClCl (chlorine) → CC(CCl)COS(C)(=O)=O + Cl (hydrogen chloride)", "type": "chlorination of a saturated carbon", "heat_of_reaction_kcal_per_mol": -29.2, "gibbs_energy_of_reaction_kcal_per_mol": -28.3}
{"reaction": "CC(C)COS(C)(=O)=O + C (methane) → CCC (propane) + CCOS(C)(=O)=O", "type": "exchange of groups with methane", "heat_of_reaction_kcal_per_mol": 4.6, "gibbs_energy_of_reaction_kcal_per_mol": 2.1}
{"reaction": "CC(C)COS(C)(=O)=O + ClCl (chlorine) → CC(C)(Cl)COS(C)(=O)=O + Cl (hydrogen chloride)", "type": "chlorination of a saturated carbon", "heat_of_reaction_kcal_per_mol": -31.7, "gibbs_energy_of_reaction_kcal_per_mol": -30.9}
{"reaction": "CC(C)COS(C)(=O)=O + O (water) → CC(C)CO + CS(=O)(=O)O", "type": "hydrolysis of the sulfonate or sulfate", "heat_of_reaction_kcal_per_mol": 5.3, "gibbs_energy_of_reaction_kcal_per_mol": 3.5}
{"reaction": "CC(C)COS(C)(=O)=O + N (ammonia) → CC(C)CN + CS(=O)(=O)O", "type": "exchange of methylsulfonyloxy for amino", "heat_of_reaction_kcal_per_mol": 2.7, "gibbs_energy_of_reaction_kcal_per_mol": 1.1}